Calculated bond dissociation enthalpies (isolated molecules, 298.15 K, machine-learned potential, ±0.5 kcal/mol):

**O=[N+]([O-])CS(=O)(=O)NCBr**

| bond | radicals formed | bond dissociation enthalpy (kcal/mol) |
| --- | --- | --- |
| N-H | O=[N+]([O-])CS(=O)(=O)[N]CBr + [H] (hydrogen atom) | 109.7 |
| C-H | O=[N+]([O-])[CH]S(=O)(=O)NCBr + [H] (hydrogen atom) | 100.9 |
| C-H | O=[N+]([O-])CS(=O)(=O)N[CH]Br + [H] (hydrogen atom) | 98.0 |
| C-N | [NH]S(=O)(=O)C[N+](=O)[O-] + [CH2]Br | 93.6 |
| N-S | O=[N+]([O-])C[S](=O)=O + [NH]CBr | 78.5 |
| C-S | [CH2][N+](=O)[O-] + O=[S](=O)NCBr | 68.1 |
| C-Br | [CH2]NS(=O)(=O)C[N+](=O)[O-] + [Br] (bromine atom) | 66.8 |
| C-N | O=[N+][O-] + [CH2]S(=O)(=O)NCBr | 55.6 |

**O=[N+]([O-])CS(=O)(=O)NCC(F)(F)F**

| bond | radicals formed | bond dissociation enthalpy (kcal/mol) |
| --- | --- | --- |
| C-F | O=[N+]([O-])CS(=O)(=O)NC[C](F)F + [F] (fluorine atom) | 127.7 |
| N-H | O=[N+]([O-])CS(=O)(=O)[N]CC(F)(F)F + [H] (hydrogen atom) | 106.2 |
| C-H | O=[N+]([O-])[CH]S(=O)(=O)NCC(F)(F)F + [H] (hydrogen atom) | 100.8 |
| C-H | O=[N+]([O-])CS(=O)(=O)N[CH]C(F)(F)F + [H] (hydrogen atom) | 97.6 |
| C-C | [CH2]NS(=O)(=O)C[N+](=O)[O-] + F[C](F)F | 93.3 |
| C-N | [NH]S(=O)(=O)C[N+](=O)[O-] + [CH2]C(F)(F)F | 92.9 |
| N-S | O=[N+]([O-])C[S](=O)=O + [NH]CC(F)(F)F | 77.6 |
| C-S | [CH2][N+](=O)[O-] + O=[S](=O)NCC(F)(F)F | 67.2 |
| C-N | O=[N+][O-] + [CH2]S(=O)(=O)NCC(F)(F)F | 55.1 |